Vibrations (computed, isolated molecules, harmonic):

COC/C=C/N(C)CC=O, C7H13NO2:

Frequencies (harmonic, cm-1): 37, 59, 77, 110, 126, 166, 192, 208, 240, 259, 342, 371, 403, 430, 503, 533, 601, 759, 825, 915, 939, 976, 996, 1054, 1086, 1110, 1116, 1153, 1156, 1184, 1203, 1217, 1267, 1309, 1325, 1338, 1378, 1380, 1400, 1416, 1460, 1474, 1479, 1494, 1498, 1499, 1519, 1524, 1702, 1787, 2942, 2984, 2992, 2992, 2996, 3056, 3078, 3091, 3096, 3134, 3140, 3153, 3181
Zero-point energy: 123.6 kcal/mol
Entropy at 298.15 K (vibrations below 60 cm^-1 counted as 60): 452.1 J/(mol K)
Rotational constants (GHz): 1.626, 0.773, 0.594

COC/C=C\N(C)CCN, C7H16N2O:

Frequencies (harmonic, cm-1): 37, 54, 68, 88, 119, 166, 225, 242, 261, 270, 302, 310, 334, 436, 454, 518, 558, 668, 732, 817, 868, 873, 916, 960, 972, 987, 1040, 1080, 1106, 1128, 1143, 1156, 1177, 1186, 1221, 1253, 1268, 1295, 1312, 1380, 1389, 1399, 1400, 1437, 1461, 1474, 1479, 1489, 1496, 1498, 1510, 1514, 1529, 1544, 1668, 1693, 2984, 2990, 3001, 3016, 3030, 3040, 3042, 3072, 3073, 3090, 3133, 3137, 3150, 3191, 3495, 3577
Zero-point energy: 147.2 kcal/mol
Entropy at 298.15 K (vibrations below 60 cm^-1 counted as 60): 458.7 J/(mol K)
Rotational constants (GHz): 2.646, 0.605, 0.572

COC/C=C/N(C)CF, C6H12FNO:

Frequencies (harmonic, cm-1): 40, 65, 105, 125, 139, 190, 226, 241, 308, 353, 370, 444, 485, 577, 619, 818, 888, 940, 949, 966, 993, 1081, 1107, 1122, 1152, 1159, 1184, 1216, 1268, 1271, 1318, 1336, 1378, 1413, 1416, 1418, 1464, 1476, 1494, 1495, 1499, 1520, 1522, 1529, 1719, 2984, 2996, 3021, 3063, 3082, 3090, 3098, 3139, 3140, 3148, 3161, 3188
Zero-point energy: 113.7 kcal/mol
Entropy at 298.15 K (vibrations below 60 cm^-1 counted as 60): 425.7 J/(mol K)
Rotational constants (GHz): 2.770, 0.751, 0.667